**Computed isomers of C7H15NS (gas phase, 298.15 K, ±0.008 eV)**

isomer	enthalpy above the lowest of these (eV)
CS[C@@H]1CCC[C@@H](N)C1	0.021
CS[C@@H]1CCC[C@H](N)C1	0.000